## Geometry, computed (isolated molecules, Å, at the energy minimum)

20
C7H10O3
H -0.774 -2.237 -1.613
C 0.066 -1.555 -1.777
H 0.356 1.812 3.285
H -1.360 1.628 2.923
C 1.290 -2.422 -2.050
C -1.128 1.440 0.209
C -1.057 0.344 -0.563
C -0.106 1.950 1.174
H 0.894 1.673 0.852
H -0.170 3.038 1.201
H -1.883 0.114 -1.224
O 1.358 -3.071 -3.057
C -0.355 1.390 2.577
H -0.172 -1.024 -2.698
O 2.247 -2.440 -1.125
H -0.238 0.308 2.574
C 0.087 -0.580 -0.621
O 0.982 -0.583 0.215
H 2.005 -1.802 -0.421
H -2.043 2.018 0.138

Structure: CC/C=C\C(=O)CC(=O)O